Enthalpies of homolysis (calculated, gas phase, 298.15 K, from a machine-learned potential, ±0.02 eV):

CC(=O)OCC(=O)C=CCF

bond: radicals formed, enthalpy of homolysis (eV)
C-O: CC([O])=O + [CH2]C(=O)C=CCF, 3.507
C-H: CC(=O)OCC(=O)C=C[CH]F + [H], 3.515
C-C: [CH2]OC(C)=O + O=[C]C=CCF, 3.552
C-H: CC(=O)O[CH]C(=O)C=CCF + [H], 3.867
C-F: [CH2]C=CC(=O)COC(C)=O + [F], 4.119
C-C: [CH3] + O=[C]OCC(=O)C=CCF, 4.160
C-C: CC(=O)OC[C]=O + [CH]=CCF, 4.238
C-H: [CH2]C(=O)OCC(=O)C=CCF + [H], 4.285
C-O: C[C]=O + [O]CC(=O)C=CCF, 4.328
C-C: [CH]=CC(=O)COC(C)=O + [CH2]F, 4.441
C-H: CC(=O)OCC(=O)[C]=CCF + [H], 4.774
C-H: CC(=O)OCC(=O)C=[C]CF + [H], 4.793

CC(=O)OCC(=O)C=CCN

C-N: [CH2]C=CC(=O)COC(C)=O + [NH2], 2.995
C-H: CC(=O)OCC(=O)C=C[CH]N + [H], 3.141
C-C: [CH2]OC(C)=O + NCC=C[C]=O, 3.523
C-O: CC([O])=O + [CH2]C(=O)C=CCN, 3.523
C-H: CC(=O)O[CH]C(=O)C=CCN + [H], 3.929
C-C: [CH]=CC(=O)COC(C)=O + [CH2]N, 4.085
C-C: [CH3] + NCC=CC(=O)CO[C]=O, 4.156
C-C: CC(=O)OC[C]=O + [CH]=CCN, 4.238
C-O: C[C]=O + NCC=CC(=O)C[O], 4.304
C-H: [CH2]C(=O)OCC(=O)C=CCN + [H], 4.308
N-H: CC(=O)OCC(=O)C=CC[NH] + [H], 4.410
C-H: CC(=O)OCC(=O)C=[C]CN + [H], 4.650
C-H: CC(=O)OCC(=O)[C]=CCN + [H], 4.737

CC(=O)OCC=CC(=O)CC#N

C-O: CC([O])=O + [CH2]C=CC(=O)CC#N, 3.032
C-C: CC(=O)OCC=C[C]=O + [CH2]C#N, 3.237
C-H: CC(=O)O[CH]C=CC(=O)CC#N + [H], 3.411
C-H: CC(=O)OCC=CC(=O)[CH]C#N + [H], 3.854
C-C: [CH3] + N#CCC(=O)C=CCO[C]=O, 4.151
C-C: [CH]=CCOC(C)=O + N#CC[C]=O, 4.302
C-H: [CH2]C(=O)OCC=CC(=O)CC#N + [H], 4.336
C-O: C[C]=O + N#CCC(=O)C=CC[O], 4.353
C-C: [CH2]OC(C)=O + [CH]=CC(=O)CC#N, 4.371
C-H: CC(=O)OCC=[C]C(=O)CC#N + [H], 4.619
C-H: CC(=O)OC[C]=CC(=O)CC#N + [H], 4.780
C-C: [CH2]C(=O)C=CCOC(C)=O + [C]#N, 4.899

CC(=O)OCC=CC(=O)CC(C)(C)C

C-O: CC([O])=O + [CH2]C=CC(=O)CC(C)(C)C, 3.055
C-H: CC(=O)O[CH]C=CC(=O)CC(C)(C)C + [H], 3.450
C-C: [CH2]C(=O)C=CCOC(C)=O + C[C](C)C, 3.507
C-C: CC(=O)OCC=C[C]=O + [CH2]C(C)(C)C, 3.618
C-C: C[C](C)CC(=O)C=CCOC(C)=O + [CH3], 3.733
C-H: CC(=O)OCC=CC(=O)[CH]C(C)(C)C + [H], 3.976
C-C: [CH3] + CC(C)(C)CC(=O)C=CCO[C]=O, 4.110
C-C: [CH]=CCOC(C)=O + CC(C)(C)C[C]=O, 4.140
C-H: [CH2]C(=O)OCC=CC(=O)CC(C)(C)C + [H], 4.272
C-O: C[C]=O + CC(C)(C)CC(=O)C=CC[O], 4.322
C-C: [CH2]OC(C)=O + [CH]=CC(=O)CC(C)(C)C, 4.337
C-H: [CH2]C(C)(C)CC(=O)C=CCOC(C)=O + [H], 4.442
C-H: CC(=O)OC[C]=CC(=O)CC(C)(C)C + [H], 4.733
C-H: CC(=O)OCC=[C]C(=O)CC(C)(C)C + [H], 4.756

CC(=O)OCC=CC(=O)CC(F)(F)F

C-O: CC([O])=O + [CH2]C=CC(=O)CC(F)(F)F, 3.035
C-H: CC(=O)O[CH]C=CC(=O)CC(F)(F)F + [H], 3.425
C-C: CC(=O)OCC=C[C]=O + [CH2]C(F)(F)F, 3.603
C-C: [CH2]C(=O)C=CCOC(C)=O + F[C](F)F, 3.998
C-C: [CH3] + O=[C]OCC=CC(=O)CC(F)(F)F, 4.131
C-C: [CH]=CCOC(C)=O + O=[C]CC(F)(F)F, 4.215
C-H: [CH2]C(=O)OCC=CC(=O)CC(F)(F)F + [H], 4.274
C-H: CC(=O)OCC=CC(=O)[CH]C(F)(F)F + [H], 4.300
C-O: C[C]=O + [O]CC=CC(=O)CC(F)(F)F, 4.335
C-C: [CH2]OC(C)=O + [CH]=CC(=O)CC(F)(F)F, 4.355
C-H: CC(=O)OCC=[C]C(=O)CC(F)(F)F + [H], 4.747
C-H: CC(=O)OC[C]=CC(=O)CC(F)(F)F + [H], 4.781
C-F: CC(=O)OCC=CC(=O)C[C](F)F + [F], 5.479

CC(=O)OCC=CC(=O)CC1CC1

C-O: CC([O])=O + [CH2]C=CC(=O)CC1CC1, 3.061
C-H: CC(=O)O[CH]C=CC(=O)CC1CC1 + [H], 3.459
C-C: CC(=O)OCC=C[C]=O + [CH2]C1CC1, 3.492
C-H: CC(=O)OCC=CC(=O)[CH]C1CC1 + [H], 3.773
C-C: [CH2]C(=O)C=CCOC(C)=O + [CH]1CC1, 4.029
C-C: [CH3] + O=[C]OCC=CC(=O)CC1CC1, 4.110
C-C: [CH]=CCOC(C)=O + O=[C]CC1CC1, 4.178
C-H: [CH2]C(=O)OCC=CC(=O)CC1CC1 + [H], 4.272
C-O: C[C]=O + [O]CC=CC(=O)CC1CC1, 4.321
C-C: [CH2]OC(C)=O + [CH]=CC(=O)CC1CC1, 4.331
C-H: CC(=O)OCC=CC(=O)C[C]1CC1 + [H], 4.622
C-H: CC(=O)OCC=[C]C(=O)CC1CC1 + [H], 4.684
C-H: CC(=O)OCC=CC(=O)CC1[CH]C1 + [H], 4.715
C-H: CC(=O)OC[C]=CC(=O)CC1CC1 + [H], 4.758

CC(=O)OCC=CC(=O)CC=O

C-O: CC([O])=O + [CH2]C=CC(=O)CC=O, 3.058
C-C: CC(=O)OCC=C[C]=O + [CH2]C=O, 3.264
C-C: [CH2]C(=O)C=CCOC(C)=O + [CH]=O, 3.328
C-H: CC(=O)O[CH]C=CC(=O)CC=O + [H], 3.467
C-H: CC(=O)OCC=CC(=O)C[C]=O + [H], 3.902
C-H: CC(=O)OCC=CC(=O)[CH]C=O + [H], 3.932
C-C: [CH3] + O=[C]OCC=CC(=O)CC=O, 4.135
C-C: [CH]=CCOC(C)=O + O=[C]CC=O, 4.230
C-H: [CH2]C(=O)OCC=CC(=O)CC=O + [H], 4.300
C-O: C[C]=O + [O]CC=CC(=O)CC=O, 4.332
C-C: [CH2]OC(C)=O + [CH]=CC(=O)CC=O, 4.355
C-H: CC(=O)OCC=[C]C(=O)CC=O + [H], 4.710
C-H: CC(=O)OC[C]=CC(=O)CC=O + [H], 4.788

CC(=O)OCC=CC(=O)CCN

C-O: CC([O])=O + [CH2]C=CC(=O)CCN, 3.067
C-C: [CH2]C(=O)C=CCOC(C)=O + [CH2]N, 3.391
C-H: CC(=O)O[CH]C=CC(=O)CCN + [H], 3.475
C-C: CC(=O)OCC=C[C]=O + [CH2]CN, 3.690
C-N: [CH2]CC(=O)C=CCOC(C)=O + [NH2], 3.745
C-H: CC(=O)OCC=CC(=O)C[CH]N + [H], 4.011
C-H: CC(=O)OCC=CC(=O)[CH]CN + [H], 4.050
C-C: [CH3] + NCCC(=O)C=CCO[C]=O, 4.118
C-C: [CH]=CCOC(C)=O + NCC[C]=O, 4.196
C-H: [CH2]C(=O)OCC=CC(=O)CCN + [H], 4.274
C-O: C[C]=O + NCCC(=O)C=CC[O], 4.308
C-C: [CH2]OC(C)=O + [CH]=CC(=O)CCN, 4.321
N-H: CC(=O)OCC=CC(=O)CC[NH] + [H], 4.396
C-H: CC(=O)OC[C]=CC(=O)CCN + [H], 4.728
C-H: CC(=O)OCC=[C]C(=O)CCN + [H], 4.762